Vibrations, computed (isolated molecules, harmonic)

**C[C@H](N1CCCCC[C@@H](NO)[C@H]1Cl)[C@]1(C)OCCCO[C@H]1F, C15H28ClFN2O3**

Harmonic vibrations (cm^-1): 31, 40, 46, 86, 93, 108, 126, 146, 151, 160, 184, 194, 207, 215, 234, 242, 245, 259, 283, 296, 302, 314, 326, 329, 333, 345, 361, 380, 416, 442, 449, 460, 474, 493, 510, 523, 548, 585, 602, 643, 669, 737, 784, 796, 834, 848, 871, 881, 902, 912, 922, 928, 953, 962, 978, 1001, 1020, 1026, 1044, 1054, 1068, 1079, 1093, 1102, 1115, 1123, 1130, 1146, 1150, 1151, 1157, 1188, 1202, 1215, 1221, 1224, 1256, 1260, 1273, 1282, 1303, 1306, 1316, 1335, 1338, 1345, 1361, 1362, 1374, 1385, 1390, 1393, 1396, 1402, 1406, 1409, 1413, 1414, 1420, 1425, 1450, 1470, 1472, 1481, 1485, 1489, 1492, 1500, 1502, 1508, 1509, 1511, 1513, 1515, 1516, 1522, 3004, 3005, 3019, 3021, 3040, 3042, 3046, 3047, 3048, 3049, 3065, 3067, 3070, 3074, 3087, 3094, 3095, 3100, 3107, 3118, 3126, 3130, 3133, 3147, 3162, 3172, 3448, 3836
Zero-point energy: 1151.5 kJ/mol
Entropy at 298.15 K (vibrations below 60 cm^-1 counted as 60): 642.2 J/(mol K)
Rotational constants (GHz): 0.401, 0.198, 0.176

**C[C@H](N1CCCS[C@H]1S(C)(=O)=O)C(C)(C)C, C11H23NO2S2**

Harmonic vibrations (cm^-1): 41, 59, 70, 80, 120, 140, 173, 195, 202, 220, 233, 245, 253, 264, 277, 294, 304, 310, 326, 340, 358, 371, 382, 392, 401, 452, 477, 494, 515, 544, 631, 682, 699, 726, 757, 792, 816, 867, 889, 914, 948, 952, 958, 965, 971, 986, 998, 1013, 1044, 1070, 1074, 1095, 1120, 1151, 1167, 1190, 1206, 1219, 1235, 1265, 1286, 1294, 1307, 1329, 1340, 1347, 1354, 1358, 1392, 1394, 1398, 1409, 1422, 1425, 1437, 1455, 1465, 1472, 1478, 1486, 1492, 1496, 1502, 1511, 1514, 1516, 1523, 1532, 3012, 3018, 3025, 3030, 3034, 3044, 3054, 3061, 3068, 3069, 3086, 3091, 3097, 3100, 3108, 3112, 3115, 3124, 3130, 3133, 3141, 3161, 3188
Zero-point energy: 890.4 kJ/mol
Entropy at 298.15 K (vibrations below 60 cm^-1 counted as 60): 565.4 J/(mol K)
Rotational constants (GHz): 0.638, 0.350, 0.297

**C[C@H](N1CNCC[C@H]1OC(F)(F)F)n1nccn1, C9H14F3N5O**

Harmonic vibrations (cm^-1): 28, 34, 53, 63, 75, 107, 134, 183, 204, 220, 254, 266, 284, 322, 376, 401, 442, 458, 461, 523, 532, 593, 617, 644, 672, 674, 685, 705, 735, 795, 837, 848, 873, 883, 895, 926, 968, 977, 985, 1000, 1024, 1039, 1057, 1073, 1099, 1115, 1156, 1157, 1180, 1186, 1193, 1240, 1266, 1270, 1279, 1281, 1292, 1318, 1339, 1359, 1374, 1389, 1395, 1398, 1413, 1422, 1431, 1455, 1458, 1481, 1488, 1494, 1498, 1503, 1514, 1521, 3044, 3049, 3063, 3066, 3084, 3092, 3101, 3108, 3145, 3153, 3161, 3270, 3287, 3516
Zero-point energy: 670.1 kJ/mol
Entropy at 298.15 K (vibrations below 60 cm^-1 counted as 60): 532.0 J/(mol K)
Rotational constants (GHz): 0.732, 0.286, 0.272